**Computed reaction enthalpies from bond strengths (isolated molecules, 298.15 K, bond dissociation enthalpies in kJ/mol, machine-learned potential, ±2 kJ/mol)**

CC(=O)CNc1cccc(CN)c1 + Cl (hydrogen chloride) → NCc1cccc(Cl)c1 + CC(=O)CN: ΔH 29.1 kJ/mol
  broken: C-N in CC(=O)CNc1cccc(CN)c1 423.7, Cl-H in Cl (hydrogen chloride) 431.1
  formed: C-Cl in NCc1cccc(Cl)c1 406.0, N-H in CC(=O)CN 419.7